Computed dissociation curves of CC=O (acetaldehyde) and CS(C)(=O)=O (dimethyl sulfone), C···O (gas phase, molecules kept rigid in the shapes that they have in contact, zero with the same shapes far apart, ±0.4 kJ/mol):

| distance (Å) | energy (kJ/mol) |
| --- | --- |
| 2.45 | -19 |
| 2.65 | -30 |
| 2.85 | -33 |
| 3.05 | -31 |
| 3.25 | -28 |
| 3.55 | -23 |
| 3.85 | -18 |
| 4.35 | -12 |
| 4.85 | -8 |
| 5.85 | -4 |
| 6.85 | -2 |
| 8.85 | -1 |